# Reaction enthalpies from bond strengths (computed, isolated molecules, 298.15 K, bond dissociation enthalpies in kcal/mol, machine-learned potential, ±0.5 kcal/mol)

CP(C)C=CC=O + CCl → CC=CP(C)C + O=CCl
Broken: C-C in CP(C)C=CC=O 96.3, C-Cl in CCl 83.6
Formed: C-C in CC=CP(C)C 100.5, C-Cl in O=CCl 82.9
ΔH = 179.9 - 183.4 = -3.5 kcal/mol